A distorted molecule, calculated positions (Å) and forces (eV/Å, ±0.009). Atoms in the order of the SMILES, hydrogens last

## C[S@](=O)[C@@H](O)/C=C\[N+](=O)[O-]

Energy above the relaxed shape: 0.254 eV

atom x y z Fx Fy Fz
C1 0.042 1.673 -1.739 0.587 -1.642 0.399
S2 0.779 1.203 -0.177 1.000 -0.443 0.077
O3 2.283 1.211 -0.372 -0.866 0.020 -0.027
C4 0.448 -0.680 -0.344 0.069 0.562 -0.538
O5 1.546 -1.209 -1.017 0.171 0.744 0.323
C6 0.297 -1.226 1.029 0.788 -0.404 -0.840
C7 -0.728 -1.106 1.839 -0.784 -1.218 3.119
N8 -1.925 -0.365 1.528 0.151 -0.829 1.640
O9 -1.919 0.295 0.532 -0.213 1.374 -2.112
O10 -2.853 -0.435 2.318 -0.087 -0.172 0.153
H11 0.472 1.046 -2.502 0.079 -0.320 -0.301
H12 0.314 2.656 -1.921 0.301 1.903 -0.233
H13 -1.005 1.526 -1.647 -0.956 0.028 -0.003
H14 -0.468 -0.746 -0.939 0.275 -0.157 0.134
H15 2.271 -0.523 -0.918 -0.562 -0.438 -0.035
H16 1.135 -1.837 1.344 -0.078 0.100 0.142
H17 -0.794 -1.594 2.877 0.124 0.892 -1.896